Reaction thermochemistry (calculated, gas phase, 298.15 K, ±0.02 to 0.04 eV)

reaction	type	ΔH (eV)	ΔG (eV)	log10 K
COC=CCCO + hydrogen bromide (Br) ⇌ COCC(Br)CCO	addition of hydrogen bromide to the C=C bond	-0.569	-0.122	2.1
COC=CCCO + 1,3-butadiene (C=CC=C) ⇌ COC1CC=CCC1CCO	Diels-Alder reaction with 1,3-butadiene	-1.587	-0.923	15.6
COC=CCCO + chlorine (ClCl) ⇌ OCCC=COCCl + hydrogen chloride (Cl)	chlorination of a saturated carbon	-1.301	-1.271	21.5
COC=CCCO + hydrogen bromide (Br) ⇌ COC(Br)CCCO	addition of hydrogen bromide to the C=C bond	-0.753	-0.281	4.7
COC=CCCO + chlorine (ClCl) ⇌ COC=CC(Cl)CO + hydrogen chloride (Cl)	chlorination of a saturated carbon	-1.334	-1.315	22.2
COC=CCCO ⇌ C=CC=COC + water (O)	loss of water	0.228	-0.244	4.1
COC=CCCO + water (O) ⇌ COCC(O)CCO	addition of water to the C=C bond	-0.357	0.130	-2.2
COC=CCCO + water (O) ⇌ COC(O)CCCO	addition of water to the C=C bond	-0.659	-0.152	2.6
OCC(CO)Cc1ccccc1 + methane (C) ⇌ CC(CO)Cc1ccccc1 + methanol (CO)	exchange of groups with methane	0.300	0.184	-3.1
OCC(CO)Cc1ccccc1 ⇌ O=CC(CO)Cc1ccccc1 + hydrogen ([H][H])	loss of hydrogen from the alcohol	0.763	0.370	-6.2
OCC(CO)Cc1ccccc1 + chlorine (ClCl) ⇌ OCC(Cl)(CO)Cc1ccccc1 + hydrogen chloride (Cl)	chlorination of a saturated carbon	-1.429	-1.375	23.2
OCC(CO)Cc1ccccc1 + nitric acid (O[N+](=O)[O-]) ⇌ O=[N+]([O-])c1ccc(CC(CO)CO)cc1 + water (O)	nitration of the aromatic ring with nitric acid	-1.346	-1.282	21.7
OCC(CO)Cc1ccccc1 + chlorine (ClCl) ⇌ OCC(CO)Cc1ccc(Cl)cc1 + hydrogen chloride (Cl)	chlorination of the aromatic ring	-1.288	-1.263	21.3
OCC(CO)Cc1ccccc1 + chlorine (ClCl) ⇌ OCC(Cc1ccccc1)C(O)Cl + hydrogen chloride (Cl)	chlorination of a saturated carbon	-1.521	-1.476	25.0
OCC(CO)Cc1ccccc1 + chlorine (ClCl) ⇌ OCC(CO)Cc1cccc(Cl)c1 + hydrogen chloride (Cl)	chlorination of the aromatic ring	-1.290	-1.260	21.3
OCC(CO)Cc1ccccc1 + methane (C) ⇌ ethanol (CCO) + OCCCc1ccccc1	exchange of groups with methane	0.251	0.123	-2.1
O=[N+]([O-])C1CCC(C(F)F)C1 + methane (C) ⇌ CC1CCC([N+](=O)[O-])C1 + FCF	exchange of groups with methane	0.406	0.312	-5.3
O=[N+]([O-])C1CCC(C(F)F)C1 + chlorine (ClCl) ⇌ O=[N+]([O-])C1CC(C(F)F)CC1Cl + hydrogen chloride (Cl)	chlorination of a saturated carbon	-1.220	-1.192	20.1
O=[N+]([O-])C1CCC(C(F)F)C1 + chlorine (ClCl) ⇌ O=[N+]([O-])C1CCC(C(F)(F)Cl)C1 + hydrogen chloride (Cl)	chlorination of a saturated carbon	-1.325	-1.280	21.6
O=[N+]([O-])C1CCC(C(F)F)C1 + 3 hydrogen ([H][H]) ⇌ NC1CCC(C(F)F)C1 + 2 water (O)	reduction of the nitro group with hydrogen	-4.485	-4.340	73.4
CSC1CCCC(C(N)=O)N1 + hydrogen peroxide (OO) ⇌ CS(=O)C1CCCC(C(N)=O)N1 + water (O)	oxidation of the sulfur atom with hydrogen peroxide	-2.269	-2.194	37.1
CSC1CCCC(C(N)=O)N1 + chlorine (ClCl) ⇌ CSC1NC(C(N)=O)CCC1Cl + hydrogen chloride (Cl)	chlorination of a saturated carbon	-1.245	-1.193	20.2
CSC1CCCC(C(N)=O)N1 + methane (C) ⇌ CSC1CCCC(C)N1 + formamide (NC=O)	exchange of groups with methane	0.358	0.257	-4.3
CSC1CCCC(C(N)=O)N1 + chlorine (ClCl) ⇌ CSC1CCCC(Cl)(C(N)=O)N1 + hydrogen chloride (Cl)	chlorination of a saturated carbon	-1.453	-1.418	24.0
CSC1CCCC(C(N)=O)N1 + water (O) ⇌ CSC1CCCC(C(=O)O)N1 + ammonia (N)	hydrolysis of the C(=O)-N bond	0.081	0.089	-1.5
C(=CC1CCc2ccccc21)C1CCNN1 + water (O) ⇌ OC(CC1CCc2ccccc21)C1CCNN1	addition of water to the C=C bond	-0.445	0.054	-0.9
C(=CC1CCc2ccccc21)C1CCNN1 + 1,3-butadiene (C=CC=C) ⇌ C1=CCC(C2CCc3ccccc32)C(C2CCNN2)C1	Diels-Alder reaction with 1,3-butadiene	-1.593	-0.912	15.4
C(=CC1CCc2ccccc21)C1CCNN1 + bromine (BrBr) ⇌ BrC(C1CCNN1)C(Br)C1CCc2ccccc21	addition of bromine to the C=C bond	-1.275	-0.745	12.6
C(=CC1CCc2ccccc21)C1CCNN1 + chlorine (ClCl) ⇌ Clc1cccc2c1CCC2C=CC1CCNN1 + hydrogen chloride (Cl)	chlorination of the aromatic ring	-1.314	-1.294	21.9
C(=CC1CCc2ccccc21)C1CCNN1 + hydrogen bromide (Br) ⇌ BrC(CC1CCc2ccccc21)C1CCNN1	addition of hydrogen bromide to the C=C bond	-0.708	-0.207	3.5
C(=CC1CCc2ccccc21)C1CCNN1 + hydrogen ([H][H]) ⇌ c1ccc2c(c1)CCC2CCC1CCNN1	hydrogenation of the C=C bond	-1.218	-0.838	14.2
C(=CC1CCc2ccccc21)C1CCNN1 + chlorine (ClCl) ⇌ ClC1Cc2ccccc2C1C=CC1CCNN1 + hydrogen chloride (Cl)	chlorination of a saturated carbon	-1.332	-1.318	22.3
C(=CC1CCc2ccccc21)C1CCNN1 + methane (C) ⇌ C=CC1CCc2ccccc21 + CC1CCNN1	exchange of groups with methane	0.295	0.189	-3.2
CC#CC(N)(O)CC1CCC1 + methane (C) ⇌ CC#CC(N)O + ethylcyclobutane (CCC1CCC1)	exchange of groups with methane	0.326	0.202	-3.4
CC#CC(N)(O)CC1CCC1 + hydrogen ([H][H]) ⇌ CC#CC(N)(O)CCCCC	opening of the four-membered ring with hydrogen	-1.452	-1.155	19.5
CC#CC(N)(O)CC1CCC1 + hydrogen ([H][H]) ⇌ CC#CC(N)(O)CC(C)CC	opening of the four-membered ring with hydrogen	-1.451	-1.125	19.0
CC#CC(N)(O)CC1CCC1 + chlorine (ClCl) ⇌ CC#CC(N)(O)CC1CC(Cl)C1 + hydrogen chloride (Cl)	chlorination of a saturated carbon	-1.420	-1.393	23.5
CC#CC(N)(O)CC1CCC1 + methane (C) ⇌ C#CC(N)(O)CC1CCC1 + ethane (CC)	exchange of groups with methane	0.324	0.333	-5.6
CC#CC(N)(O)CC1CCC1 + hydrogen ([H][H]) ⇌ CC=CC(N)(O)CC1CCC1	hydrogenation of the C#C bond to C=C	-1.779	-1.347	22.8
CC#CC(N)(O)CC1CCC1 ⇌ CC#CC(N)=CC1CCC1 + water (O)	loss of water	0.344	-0.172	2.9
CC#CC(N)(O)CC1CCC1 + chlorine (ClCl) ⇌ CC#CC(N)(O)C(Cl)C1CCC1 + hydrogen chloride (Cl)	chlorination of a saturated carbon	-1.368	-1.325	22.4